**Conformers (computed, isolated molecules, atoms numbered as in the SMILES, hydrogens last, from a machine-learned potential, ±0.4 kJ/mol)**

**Cc1ccnc(Cl)c1NN**

| conformer | shape | energy above the lowest (kJ/mol) |
| --- | --- | --- |
| 1 | C6-C8-N9-N10 122°; C8-N9-N10-H17 -88° | 0.00 |
| 2 | C6-C8-N9-N10 119°; C8-N9-N10-H17 90° | 2.20 |
| 3 | C6-C8-N9-N10 -61°; C8-N9-N10-H17 87° | 7.30 |

**Cc1ccnc(N(N)CCO)c1**

| conformer | shape | energy above the lowest (kJ/mol) |
| --- | --- | --- |
| 1 | N5-C6-N7-N8 -15°; C6-N7-N8-H18 81°; C6-N7-C9-C10 -174°; N7-C9-C10-O11 -77°; C9-C10-O11-H24 55° | 0.00 |
| 2 | N5-C6-N7-N8 -2°; C6-N7-N8-H18 79°; C6-N7-C9-C10 -138°; N7-C9-C10-O11 60°; C9-C10-O11-H24 -53° | 2.77 |
| 3 | N5-C6-N7-N8 177°; C6-N7-N8-H18 68°; C6-N7-C9-C10 -91°; N7-C9-C10-O11 75°; C9-C10-O11-H24 -15°; hydrogen bond O11-H···N5 1.91 Å | 4.15 |
| 4 | N5-C6-N7-N8 164°; C6-N7-N8-H18 -106°; C6-N7-C9-C10 74°; N7-C9-C10-O11 64°; C9-C10-O11-H24 79°; hydrogen bond N8-H···O11 2.24 Å | 6.83 |
| 5 | N5-C6-N7-N8 -13°; C6-N7-N8-H18 81°; C6-N7-C9-C10 71°; N7-C9-C10-O11 180°; C9-C10-O11-H24 -70° | 11.26 |

**Cc1ccnc(/N=N/[C@@H]2CCCN2)n1**

| conformer | shape | energy above the lowest (kJ/mol) |
| --- | --- | --- |
| 1 | N5-C6-N7-N8 61°; N7-N8-C9-C10 -118° | 0.00 |
| 2 | N5-C6-N7-N8 63°; N7-N8-C9-C10 -116° | 0.12 |
| 3 | N5-C6-N7-N8 -60°; N7-N8-C9-C10 -118° | 0.54 |
| 4 | N5-C6-N7-N8 -58°; N7-N8-C9-C10 -117° | 0.58 |
| 5 | N5-C6-N7-N8 -127°; N7-N8-C9-C10 -121° | 1.31 |

**Cc1ccnc(/N=N/[C@@H]2CCCNCC[C@@H]2CN)c1**

| conformer | shape | energy above the lowest (kJ/mol) |
| --- | --- | --- |
| 1 | N5-C6-N7-N8 -172°; N7-N8-C9-C10 -110°; C15-C16-C17-N18 67°; C16-C17-N18-H40 56° | 0.00 |
| 2 | N5-C6-N7-N8 38°; N7-N8-C9-C10 -109°; C15-C16-C17-N18 68°; C16-C17-N18-H40 -64° | 2.59 |
| 3 | N5-C6-N7-N8 -38°; N7-N8-C9-C10 22°; C15-C16-C17-N18 -176°; C16-C17-N18-H40 -162° | 2.77 |
| 4 | N5-C6-N7-N8 -157°; N7-N8-C9-C10 -127°; C15-C16-C17-N18 -178°; C16-C17-N18-H40 -160° | 4.79 |
| 5 | N5-C6-N7-N8 -154°; N7-N8-C9-C10 -122°; C15-C16-C17-N18 56°; C16-C17-N18-H40 66° | 7.92 |

**Cc1ccnc(/N=N/[C@@H]2CCCNCC[C@H]2CN)c1**

| conformer | shape | energy above the lowest (kJ/mol) |
| --- | --- | --- |
| 1 | N5-C6-N7-N8 151°; N7-N8-C9-C10 -123°; C15-C16-C17-N18 -56°; C16-C17-N18-H40 -67° | 0.00 |
| 2 | N5-C6-N7-N8 149°; N7-N8-C9-C10 -132°; C15-C16-C17-N18 76°; C16-C17-N18-H40 -171° | 2.35 |
| 3 | N5-C6-N7-N8 41°; N7-N8-C9-C10 -129°; C15-C16-C17-N18 85°; C16-C17-N18-H40 81° | 8.27 |
| 4 | N5-C6-N7-N8 -177°; N7-N8-C9-C10 -107°; C15-C16-C17-N18 -63°; C16-C17-N18-H40 -67° | 9.93 |
| 5 | N5-C6-N7-N8 -160°; N7-N8-C9-C10 77°; C15-C16-C17-N18 -59°; C16-C17-N18-H40 61° | 10.53 |

**Cc1ccnc(NC(=O)Nc2csnn2)c1**

| conformer | shape | energy above the lowest (kJ/mol) |
| --- | --- | --- |
| 1 | N5-C6-N7-C8 1°; C6-N7-C8-O9 180°; N7-C8-N10-C11 179°; C8-N10-C11-C12 1°; hydrogen bond N10-H···N5 1.88 Å | 0.00 |
| 2 | N5-C6-N7-C8 178°; C6-N7-C8-O9 1°; N7-C8-N10-C11 -180°; C8-N10-C11-C12 0° | 15.59 |
| 3 | N5-C6-N7-C8 180°; C6-N7-C8-O9 0°; N7-C8-N10-C11 0°; C8-N10-C11-C12 180°; hydrogen bond N7-H···N15 1.95 Å | 22.58 |
| 4 | N5-C6-N7-C8 142°; C6-N7-C8-O9 -179°; N7-C8-N10-C11 179°; C8-N10-C11-C12 -2° | 26.11 |